Electron affinities of radicals, computed (gas phase, 298.15 K, ±0.5 kcal/mol):

radical: anion, electron affinity (kcal/mol)
- N#C[CH]C(=O)OCF: N#C[CH-]C(=O)OCF, 72.8
- N#C[CH]C(=O)OCN: N#C[CH-]C(=O)OCN, 65.4
- N#C[CH]C(=O)OCO: N#C[CH-]C(=O)OCO, 71.8
- N#C[CH]C(=O)OCS: N#C[CH-]C(=O)OCS, 71.2
- N#CCC(=O)OC[S]: N#CCC(=O)OC[S-], 67.6
- N#C[CH]C(=O)OC[N+](=O)[O-]: N#C[CH-]C(=O)OC[N+](=O)[O-], 78.7
- N#C[CH]CC(=O)OCCO: N#C[CH-]CC(=O)OCCO, 50.6
- N#CC[CH]C(=O)OCCO: N#CC[CH-]C(=O)OCCO, 62.0
- N#CCCC(=O)OCC[O]: N#CCCC(=O)OCC[O-], 55.4
- N#CCCOC(=O)[CH]CF: N#CCCOC(=O)[CH-]CF, 60.7
- N#CCCOC(=O)[CH]CO: N#CCCOC(=O)[CH-]CO, 56.3
- N#CCCOC(=O)CC[O]: N#CCCOC(=O)CC[O-], 61.4